Conformers (computed, gas phase, atoms numbered as in the SMILES, hydrogens last, from a machine-learned potential, ±0.004 eV)

C1CCN[C@@H]2CNC[C@H]2CC1:

| conformer | shape | relative energy (eV) |
| --- | --- | --- |
| 1 | differs in other angles | 0.000 |
| 2 | differs in other angles | 0.025 |
| 3 | differs in other angles | 0.031 |
| 4 | differs in other angles | 0.098 |
| 5 | differs in other angles | 0.101 |

C1CCN[C@@H]2CNCC[C@H]2CC1:

| conformer | shape | relative energy (eV) |
| --- | --- | --- |
| 1 | N4 on C5 equatorial; C11 on C10 equatorial | 0.000 |
| 2 | differs in other angles | 0.227 |
| 3 | differs in other angles | 0.234 |

C1CCN[C@@H]2COC[C@@H]2CC1:

| conformer | shape | relative energy (eV) |
| --- | --- | --- |
| 1 | differs in other angles | 0.000 |
| 2 | differs in other angles | 0.026 |
| 3 | differs in other angles | 0.087 |
| 4 | differs in other angles | 0.089 |

C1CCN[C@@H]2COC[C@H]2CC1:

| conformer | shape | relative energy (eV) |
| --- | --- | --- |
| 1 | differs in other angles | 0.000 |
| 2 | differs in other angles | 0.072 |
| 3 | differs in other angles | 0.141 |

C1CCN[C@@H]2CSCC[C@@H]2CC1:

| conformer | shape | relative energy (eV) |
| --- | --- | --- |
| 1 | N4 on C5 axial; C11 on C10 equatorial | 0.000 |
| 2 | differs in other angles | 0.166 |
| 3 | differs in other angles | 0.232 |
| 4 | differs in other angles | 0.289 |

C1CCN[C@@H]2CSCC[C@H]2CC1:

| conformer | shape | relative energy (eV) |
| --- | --- | --- |
| 1 | N4 on C5 equatorial; C11 on C10 equatorial | 0.000 |
| 2 | N4 on C5 equatorial; C11 on C10 equatorial | 0.016 |
| 3 | N4 on C5 equatorial; C11 on C10 equatorial | 0.051 |
| 4 | N4 on C5 equatorial; C11 on C10 equatorial | 0.052 |
| 5 | N4 on C5 equatorial; C11 on C10 equatorial | 0.075 |